## Conformers, calculated (gas phase, atoms numbered as in the SMILES, hydrogens last, ±0.1 kcal/mol)

### COC(=O)[C@H]1[C@H](C[C@@H]2NCC[C@H]3C[C@@]34CCCC[C@@H]24)CN[C@H]1C

{"conformer": "1", "shape": "C1-O2-C3-O4 -1°; O2-C3-C5-C6 179°; C5-C6-C7-C8 175°; C6-C7-C8-N9 -62°; C13 on C14 axial; C12 on C14 equatorial; C8 on C19 axial", "relative_energy_kcal_per_mol": 0.00}
{"conformer": "2", "shape": "C1-O2-C3-O4 0°; O2-C3-C5-C6 172°; C5-C6-C7-C8 171°; C6-C7-C8-N9 73°; C13 on C14 axial; C12 on C14 equatorial; C8 on C19 axial", "relative_energy_kcal_per_mol": 0.87}
{"conformer": "3", "shape": "C1-O2-C3-O4 1°; O2-C3-C5-C6 -18°; C5-C6-C7-C8 175°; C6-C7-C8-N9 -66°; C13 on C14 axial; C12 on C14 equatorial; C8 on C19 axial", "relative_energy_kcal_per_mol": 1.10}
{"conformer": "4", "shape": "C1-O2-C3-O4 0°; O2-C3-C5-C6 13°; C5-C6-C7-C8 -35°; C6-C7-C8-N9 -55°; C13 on C14 axial; C12 on C14 equatorial; C8 on C19 axial", "relative_energy_kcal_per_mol": 2.00}
{"conformer": "5", "shape": "C1-O2-C3-O4 -1°; O2-C3-C5-C6 145°; C5-C6-C7-C8 178°; C6-C7-C8-N9 -57°", "relative_energy_kcal_per_mol": 2.83}

### COC(=O)[C@H]1[C@H](CO)CCC[C@@H]1S(C)(=O)=O

{"conformer": "1", "shape": "C1-O2-C3-O4 -4°; O2-C3-C5-C6 132°; C5-C6-C7-O8 55°; C6-C7-O8-H24 50°; C11-C12-S13-C14 -75°; C3 on C5 equatorial; C7 on C6 equatorial; S13 on C12 equatorial", "relative_energy_kcal_per_mol": 0.00}
{"conformer": "2", "shape": "C1-O2-C3-O4 9°; O2-C3-C5-C6 -59°; C5-C6-C7-O8 -63°; C6-C7-O8-H24 164°; C11-C12-S13-C14 -78°; C3 on C5 equatorial; C7 on C6 equatorial; S13 on C12 equatorial", "relative_energy_kcal_per_mol": 0.01}
{"conformer": "3", "shape": "C1-O2-C3-O4 -7°; O2-C3-C5-C6 113°; C5-C6-C7-O8 175°; C6-C7-O8-H24 -73°; C11-C12-S13-C14 68°; C3 on C5 equatorial; C7 on C6 equatorial; S13 on C12 equatorial", "relative_energy_kcal_per_mol": 0.87}
{"conformer": "4", "shape": "C1-O2-C3-O4 -3°; O2-C3-C5-C6 121°; C5-C6-C7-O8 61°; C6-C7-O8-H24 49°; C11-C12-S13-C14 63°; C3 on C5 equatorial; C7 on C6 equatorial; S13 on C12 equatorial", "relative_energy_kcal_per_mol": 0.91}

### COC(=O)[C@H]1[C@@H](CO)CCC[C@@H]1S(C)(=O)=O

{"conformer": "1", "shape": "C1-O2-C3-O4 -6°; O2-C3-C5-C6 100°; C5-C6-C7-O8 49°; C6-C7-O8-H24 -82°; C11-C12-S13-C14 70°; C3 on C5 equatorial; C7 on C6 axial; S13 on C12 equatorial; hydrogen bond O8-H···O4 1.99 Å", "relative_energy_kcal_per_mol": 0.00}
{"conformer": "2", "shape": "C1-O2-C3-O4 -4°; O2-C3-C5-C6 98°; C5-C6-C7-O8 -81°; C6-C7-O8-H24 83°; C11-C12-S13-C14 78°; C3 on C5 equatorial; C7 on C6 axial; S13 on C12 equatorial; hydrogen bond O8-H···O4 2.00 Å", "relative_energy_kcal_per_mol": 1.02}
{"conformer": "3", "shape": "C1-O2-C3-O4 -3°; O2-C3-C5-C6 78°; C5-C6-C7-O8 64°; C6-C7-O8-H24 -165°; C11-C12-S13-C14 130°; C3 on C5 equatorial; C7 on C6 axial; S13 on C12 equatorial", "relative_energy_kcal_per_mol": 1.67}
{"conformer": "4", "shape": "C1-O2-C3-O4 0°; O2-C3-C5-C6 155°; C5-C6-C7-O8 -48°; C6-C7-O8-H24 -180°; C11-C12-S13-C14 166°; C3 on C5 axial; C7 on C6 equatorial; S13 on C12 axial", "relative_energy_kcal_per_mol": 1.98}

### COC(=O)[C@H]1[C@H](COC(=O)Oc2ncn[nH]2)CCCCCN1C#N

{"conformer": "1", "shape": "C1-O2-C3-O4 -1°; O2-C3-C5-C6 47°; C5-C6-C7-O8 55°; C6-C7-O8-C9 -151°; C7-O8-C9-O10 -6°; hydrogen bond N16-H···N24 2.06 Å", "relative_energy_kcal_per_mol": 0.00}
{"conformer": "2", "shape": "C1-O2-C3-O4 3°; O2-C3-C5-C6 -38°; C5-C6-C7-O8 56°; C6-C7-O8-C9 79°; C7-O8-C9-O10 7°; hydrogen bond N16-H···O10 2.09 Å", "relative_energy_kcal_per_mol": 0.95}
{"conformer": "3", "shape": "C1-O2-C3-O4 3°; O2-C3-C5-C6 -34°; C5-C6-C7-O8 -60°; C6-C7-O8-C9 -103°; C7-O8-C9-O10 -4°; hydrogen bond N16-H···O10 2.09 Å", "relative_energy_kcal_per_mol": 2.77}
{"conformer": "4", "shape": "C1-O2-C3-O4 0°; O2-C3-C5-C6 177°; C5-C6-C7-O8 -73°; C6-C7-O8-C9 96°; C7-O8-C9-O10 180°; hydrogen bond N16-H···O10 2.07 Å", "relative_energy_kcal_per_mol": 2.79}
{"conformer": "5", "shape": "C1-O2-C3-O4 -1°; O2-C3-C5-C6 20°; C5-C6-C7-O8 176°; C6-C7-O8-C9 -84°; C7-O8-C9-O10 -2°; hydrogen bond N16-H···O10 2.08 Å", "relative_energy_kcal_per_mol": 4.09}

### COC(=O)[C@H]1[C@H](Cl)[C@H](OC)CN1C(F)F

{"conformer": "1", "shape": "C1-O2-C3-O4 -6°; O2-C3-C5-C6 161°; C6-C8-O9-C10 69°; C11-N12-C13-F14 61°", "relative_energy_kcal_per_mol": 0.00}
{"conformer": "2", "shape": "C1-O2-C3-O4 0°; O2-C3-C5-C6 -19°; C6-C8-O9-C10 172°; C11-N12-C13-F14 -54°", "relative_energy_kcal_per_mol": 0.03}
{"conformer": "3", "shape": "C1-O2-C3-O4 2°; O2-C3-C5-C6 -131°; C6-C8-O9-C10 66°; C11-N12-C13-F14 -73°", "relative_energy_kcal_per_mol": 0.71}
{"conformer": "4", "shape": "C1-O2-C3-O4 -4°; O2-C3-C5-C6 163°; C6-C8-O9-C10 68°; C11-N12-C13-F14 60°", "relative_energy_kcal_per_mol": 0.80}
{"conformer": "5", "shape": "C1-O2-C3-O4 -6°; O2-C3-C5-C6 161°; C6-C8-O9-C10 169°; C11-N12-C13-F14 61°", "relative_energy_kcal_per_mol": 1.35}

### COC(=O)[C@H]1[C@@H](Cl)[C@H](OC)CN1C(F)F

{"conformer": "1", "shape": "C1-O2-C3-O4 2°; O2-C3-C5-C6 55°; C6-C8-O9-C10 83°; C11-N12-C13-F14 54°", "relative_energy_kcal_per_mol": 0.00}
{"conformer": "2", "shape": "C1-O2-C3-O4 -2°; O2-C3-C5-C6 -119°; C6-C8-O9-C10 81°; C11-N12-C13-F14 -61°", "relative_energy_kcal_per_mol": 0.98}
{"conformer": "3", "shape": "C1-O2-C3-O4 -1°; O2-C3-C5-C6 126°; C6-C8-O9-C10 166°; C11-N12-C13-F14 75°", "relative_energy_kcal_per_mol": 1.50}
{"conformer": "4", "shape": "C1-O2-C3-O4 1°; O2-C3-C5-C6 -58°; C6-C8-O9-C10 73°; C11-N12-C13-F14 74°", "relative_energy_kcal_per_mol": 2.27}
{"conformer": "5", "shape": "C1-O2-C3-O4 0°; O2-C3-C5-C6 -105°; C6-C8-O9-C10 81°; C11-N12-C13-F14 175°", "relative_energy_kcal_per_mol": 2.38}